# Electron affinities of radicals (calculated, gas phase, 298.15 K, ±0.5 kcal/mol)

radical: anion, electron affinity (kcal/mol)
C#CCC#CCC[O]: C#CCC#CCC[O-], 48.1
[C]#CCC#CCCO: [C-]#CCC#CCCO, 75.7